Isomers (calculated, isolated molecules, 298.15 K)

C10H14N6O5 (±1.3 kJ/mol)

{"isomer": "CO[C@H]1N[C@@H](Nc2ccnc(C(N)=O)n2)[C@H]([N+](=O)[O-])CO1", "delta_h_relative_to_the_lowest_isomer_listed_kj_per_mol": 5}
{"isomer": "CO[C@H]1N[C@@H](Nc2ccnc(C(N)=O)n2)[C@@H]([N+](=O)[O-])CO1", "delta_h_relative_to_the_lowest_isomer_listed_kj_per_mol": 3}
{"isomer": "CO[C@H]1N[C@H](Nc2ccnc(C(N)=O)n2)[C@H]([N+](=O)[O-])CO1", "delta_h_relative_to_the_lowest_isomer_listed_kj_per_mol": 1}
{"isomer": "CO[C@H]1N[C@H](Nc2ccnc(C(N)=O)n2)[C@@H]([N+](=O)[O-])CO1", "delta_h_relative_to_the_lowest_isomer_listed_kj_per_mol": 0}

C9H10F3N3OS (±3 kJ/mol)

{"isomer": "C=C/C=C/c1nnn(C(F)(F)F)c1O[C@H](C)S", "delta_h_relative_to_the_lowest_isomer_listed_kj_per_mol": 124}
{"isomer": "CC(C)c1nc(/C=C/OC(F)(F)F)nnc1S", "delta_h_relative_to_the_lowest_isomer_listed_kj_per_mol": 0}

C10H17NO2 (±1 kJ/mol)

{"isomer": "C=C[C@H](CC(C)=O)N/C=C/COC", "delta_h_relative_to_the_lowest_isomer_listed_kj_per_mol": 5}
{"isomer": "C=C[C@H](CC(C)=O)N/C=C\\COC", "delta_h_relative_to_the_lowest_isomer_listed_kj_per_mol": 0}

C9H18N3OP (±3 kJ/mol)

{"isomer": "Cc1nc([P@](C)CN(C)C(C)C)no1", "delta_h_relative_to_the_lowest_isomer_listed_kj_per_mol": 117}
{"isomer": "CP(C)CC(C)(C)c1ncc(NO)[nH]1", "delta_h_relative_to_the_lowest_isomer_listed_kj_per_mol": 106}
{"isomer": "CNCCc1ncc([P@](C)CCO)[nH]1", "delta_h_relative_to_the_lowest_isomer_listed_kj_per_mol": 0}

C11H21NOS2 (±1 kJ/mol)

{"isomer": "CO[C@H]1SCC[C@H]1S[C@@H]1CCCCCN1", "delta_h_relative_to_the_lowest_isomer_listed_kj_per_mol": 26}
{"isomer": "CO[C@H]1SCC[C@H]1S[C@H]1CCCCCN1", "delta_h_relative_to_the_lowest_isomer_listed_kj_per_mol": 15}
{"isomer": "CO[C@H]1SCC[C@@H]1S[C@H]1CCCCCN1", "delta_h_relative_to_the_lowest_isomer_listed_kj_per_mol": 0}
{"isomer": "CO[C@H]1SCC[C@@H]1S[C@@H]1CCCCCN1", "delta_h_relative_to_the_lowest_isomer_listed_kj_per_mol": 0}

C7H9ClO2S (±0.9 kJ/mol)

{"isomer": "C=C[C@H](CCl)S/C=C/C(=O)O", "delta_h_relative_to_the_lowest_isomer_listed_kj_per_mol": 1}
{"isomer": "C=C[C@H](CCl)S/C=C\\C(=O)O", "delta_h_relative_to_the_lowest_isomer_listed_kj_per_mol": 0}